**Effects of one substituent (computed, gas phase, 298.15 K, ±2 kJ/mol)**

**Bond dissociation enthalpy**

{"substituent": "ethynyl", "molecule": "C#CC(N)C(=O)NCC", "product": "C#CC(N)C(=O)[N]CC + [H]", "bond_dissociation_enthalpy_kj_per_mol": 453.3}
{"substituent": "4-methoxyphenyl", "molecule": "CCNC(=O)C(N)c1ccc(OC)cc1", "product": "CC[N]C(=O)C(N)c1ccc(OC)cc1 + [H]", "bond_dissociation_enthalpy_kj_per_mol": 454.7}
{"substituent": "nitro", "molecule": "CCNC(=O)C(N)[N+](=O)[O-]", "product": "CC[N]C(=O)C(N)[N+](=O)[O-] + [H]", "bond_dissociation_enthalpy_kj_per_mol": 454.8}
{"substituent": "phenyl", "molecule": "CCNC(=O)C(N)c1ccccc1", "product": "CC[N]C(=O)C(N)c1ccccc1 + [H]", "bond_dissociation_enthalpy_kj_per_mol": 455.8}
{"substituent": "methylsulfonyl", "molecule": "CCNC(=O)C(N)S(C)(=O)=O", "product": "CC[N]C(=O)C(N)S(C)(=O)=O + [H]", "bond_dissociation_enthalpy_kj_per_mol": 459.9}
{"substituent": "dimethylamino", "molecule": "CCNC(=O)C(N)N(C)C", "product": "CC[N]C(=O)C(N)N(C)C + [H]", "bond_dissociation_enthalpy_kj_per_mol": 460.2}
{"substituent": "amino", "molecule": "CCNC(=O)C(N)N", "product": "CC[N]C(=O)C(N)N + [H]", "bond_dissociation_enthalpy_kj_per_mol": 462.4}
{"substituent": "hydroxy", "molecule": "CCNC(=O)C(N)O", "product": "CC[N]C(=O)C(N)O + [H]", "bond_dissociation_enthalpy_kj_per_mol": 463.8}
{"substituent": "methoxycarbonyl", "molecule": "CCNC(=O)C(N)C(=O)OC", "product": "CC[N]C(=O)C(N)C(=O)OC + [H]", "bond_dissociation_enthalpy_kj_per_mol": 463.9}
{"substituent": "carboxy", "molecule": "CCNC(=O)C(N)C(=O)O", "product": "CC[N]C(=O)C(N)C(=O)O + [H]", "bond_dissociation_enthalpy_kj_per_mol": 465.5}
{"substituent": "acetyl", "molecule": "CCNC(=O)C(N)C(C)=O", "product": "CC[N]C(=O)C(N)C(C)=O + [H]", "bond_dissociation_enthalpy_kj_per_mol": 467.1}
{"substituent": "formyl", "molecule": "CCNC(=O)C(N)C=O", "product": "CC[N]C(=O)C(N)C=O + [H]", "bond_dissociation_enthalpy_kj_per_mol": 470.9}

{"substituent": "tert-butyl", "molecule": "CN(C)CNC(=O)CC(C)(C)C", "product": "[CH2]N(C)C + CC(C)(C)CC([NH])=O", "bond_dissociation_enthalpy_kj_per_mol": 378.8}
{"substituent": "isopropyl", "molecule": "CC(C)CC(=O)NCN(C)C", "product": "CC(C)CC([NH])=O + [CH2]N(C)C", "bond_dissociation_enthalpy_kj_per_mol": 379.4}
{"substituent": "hydroxymethyl", "molecule": "CN(C)CNC(=O)CCO", "product": "[CH2]N(C)C + [NH]C(=O)CCO", "bond_dissociation_enthalpy_kj_per_mol": 381.9}
{"substituent": "chloromethyl", "molecule": "CN(C)CNC(=O)CCCl", "product": "[CH2]N(C)C + [NH]C(=O)CCCl", "bond_dissociation_enthalpy_kj_per_mol": 383.3}
{"substituent": "methylthio", "molecule": "CSCC(=O)NCN(C)C", "product": "CSCC([NH])=O + [CH2]N(C)C", "bond_dissociation_enthalpy_kj_per_mol": 384.9}
{"substituent": "mercapto", "molecule": "CN(C)CNC(=O)CS", "product": "[CH2]N(C)C + [NH]C(=O)CS", "bond_dissociation_enthalpy_kj_per_mol": 386.1}
{"substituent": "acetamido", "molecule": "CC(=O)NCC(=O)NCN(C)C", "product": "CC(=O)NCC([NH])=O + [CH2]N(C)C", "bond_dissociation_enthalpy_kj_per_mol": 388.8}
{"substituent": "ethynyl", "molecule": "C#CCC(=O)NCN(C)C", "product": "C#CCC([NH])=O + [CH2]N(C)C", "bond_dissociation_enthalpy_kj_per_mol": 390.6}
{"substituent": "methoxy", "molecule": "COCC(=O)NCN(C)C", "product": "COCC([NH])=O + [CH2]N(C)C", "bond_dissociation_enthalpy_kj_per_mol": 393.2}
{"substituent": "cyano", "molecule": "CN(C)CNC(=O)CC#N", "product": "[CH2]N(C)C + N#CCC([NH])=O", "bond_dissociation_enthalpy_kj_per_mol": 393.9}
{"substituent": "dimethylamino", "molecule": "CN(C)CNC(=O)CN(C)C", "product": "[CH2]N(C)C + CN(C)CC([NH])=O", "bond_dissociation_enthalpy_kj_per_mol": 395.1}
{"substituent": "phosphono", "molecule": "CN(C)CNC(=O)CP(=O)(O)O", "product": "[CH2]N(C)C + [NH]C(=O)CP(=O)(O)O", "bond_dissociation_enthalpy_kj_per_mol": 397.0}

**Deprotonation enthalpy**

{"substituent": "nitro", "molecule": "O=CCC=C=C[N+](=O)[O-]", "product": "O=C[CH-]C=C=C[N+](=O)[O-]", "deprotonation_enthalpy_kj_per_mol": 1384.9}
{"substituent": "4-pyridyl", "molecule": "O=CCC=C=Cc1ccncc1", "product": "O=C[CH-]C=C=Cc1ccncc1", "deprotonation_enthalpy_kj_per_mol": 1427.3}
{"substituent": "cyanomethyl", "molecule": "N#CCC=C=CCC=O", "product": "N#CCC=C=C[CH-]C=O", "deprotonation_enthalpy_kj_per_mol": 1429.0}
{"substituent": "4-methylphenyl", "molecule": "Cc1ccc(C=C=CCC=O)cc1", "product": "Cc1ccc(C=C=C[CH-]C=O)cc1", "deprotonation_enthalpy_kj_per_mol": 1447.7}
{"substituent": "methoxymethyl", "molecule": "COCC=C=CCC=O", "product": "COCC=C=C[CH-]C=O", "deprotonation_enthalpy_kj_per_mol": 1449.3}
{"substituent": "propargyl", "molecule": "C#CCC=C=CCC=O", "product": "C#CCC=C=C[CH-]C=O", "deprotonation_enthalpy_kj_per_mol": 1451.5}
{"substituent": "H", "molecule": "C=C=CCC=O", "product": "C=C=C[CH-]C=O", "deprotonation_enthalpy_kj_per_mol": 1463.7}